Calculated conformers (gas phase, atoms numbered as in the SMILES, hydrogens last, ±0.1 kcal/mol)

O=C(c1nnno1)[C@@H]1CCCc2cncnc21

conformer,shape,energy above the lowest (kcal/mol)
1,O1-C2-C3-N4 161°; O1-C2-C8-C9 -100°,0.00
2,O1-C2-C3-N4 -155°; O1-C2-C8-C9 30°,0.38
3,O1-C2-C3-N4 -145°; O1-C2-C8-C9 27°,1.53
4,O1-C2-C3-N4 -20°; O1-C2-C8-C9 -96°,2.38

C[Si](C)(C)/C=C\[C@@H]1C[C@@H]1F

conformer,shape,energy above the lowest (kcal/mol)
1,C1-Si2-C5-C6 63°; C5-C6-C7-C8 -146°,0.00
2,C1-Si2-C5-C6 85°; C5-C6-C7-C8 -82°,2.06
3,C1-Si2-C5-C6 -97°; C5-C6-C7-C8 144°,2.28
4,C1-Si2-C5-C6 -106°; C5-C6-C7-C8 135°,2.31